Bond dissociation enthalpies (calculated, gas phase, 298.15 K, some bonds left out, from a machine-learned potential, ±0.6 kcal/mol)

**Cn1ccc2c1CNC(SCN)C2C(N)C(C)(C)C**

| bond | radicals formed | bond dissociation enthalpy (kcal/mol) |
| --- | --- | --- |
| C-H | Cn1[c]cc2c1CNC(SCN)C2C(N)C(C)(C)C + hydrogen atom, [H] | 120.5 |
| C-H | Cn1c[c]c2c1CNC(SCN)C2C(N)C(C)(C)C + hydrogen atom, [H] | 118.3 |
| C-H | [CH2]C(C)(C)C(N)C1c2ccn(C)c2CNC1SCN + hydrogen atom, [H] | 99.8 |
| N-H | Cn1ccc2c1CNC(SC[NH])C2C(N)C(C)(C)C + hydrogen atom, [H] | 99.6 |
| N-H | Cn1ccc2c1CNC(SCN)C2C([NH])C(C)(C)C + hydrogen atom, [H] | 98.8 |
| N-H | Cn1ccc2c1C[N]C(SCN)C2C(N)C(C)(C)C + hydrogen atom, [H] | 97.9 |
| C-H | [CH2]n1ccc2c1CNC(SCN)C2C(N)C(C)(C)C + hydrogen atom, [H] | 93.2 |
| C-H | Cn1ccc2c1CNC(S[CH]N)C2C(N)C(C)(C)C + hydrogen atom, [H] | 89.7 |
| C-H | Cn1ccc2c1CNC(SCN)C2[C](N)C(C)(C)C + hydrogen atom, [H] | 89.7 |
| C-H | Cn1ccc2c1CN[C](SCN)C2C(N)C(C)(C)C + hydrogen atom, [H] | 89.4 |
| C-H | Cn1ccc2c1CNC(SCN)[C]2C(N)C(C)(C)C + hydrogen atom, [H] | 88.1 |
| C-C | C[C](C)C(N)C1c2ccn(C)c2CNC1SCN + methyl radical, [CH3] | 83.9 |
| C-N | Cn1ccc2c1CNC(SCN)C2[CH]C(C)(C)C + amino radical, [NH2] | 83.4 |
| C-N | [CH2]SC1NCc2c(ccn2C)C1C(N)C(C)(C)C + amino radical, [NH2] | 80.4 |
| C-H | Cn1ccc2c1[CH]NC(SCN)C2C(N)C(C)(C)C + hydrogen atom, [H] | 79.7 |
| C-N | methyl radical, [CH3] + CC(C)(C)C(N)C1C2=C(CNC1SCN)[N]C=C2 | 75.6 |
| C-C | Cn1ccc2c1CNC(SCN)C2[CH]N + tert-butyl radical, C[C](C)C | 75.1 |
| C-S | Cn1ccc2c1CN[CH]C2C(N)C(C)(C)C + NC[S] | 69.4 |
| C-S | Cn1ccc2c1CNC([S])C2C(N)C(C)(C)C + [CH2]N | 69.1 |
| C-C | Cn1ccc2c1CNC(SCN)[CH]2 + CC(C)(C)[CH]N | 68.2 |

**COC(=O)CC=CC(=O)CCl**

| bond | radicals formed | bond dissociation enthalpy (kcal/mol) |
| --- | --- | --- |
| C-H | COC(=O)C[C]=CC(=O)CCl + hydrogen atom, [H] | 109.4 |
| C-H | COC(=O)CC=[C]C(=O)CCl + hydrogen atom, [H] | 108.9 |
| C-O | methoxy radical, C[O] + O=[C]CC=CC(=O)CCl | 100.9 |
| C-H | [CH2]OC(=O)CC=CC(=O)CCl + hydrogen atom, [H] | 99.9 |
| C-C | [CH2]C(=O)OC + [CH]=CC(=O)CCl | 97.7 |
| C-C | [CH]=CCC(=O)OC + O=[C]CCl | 96.4 |
| C-H | COC(=O)CC=CC(=O)[CH]Cl + hydrogen atom, [H] | 89.7 |
| C-O | methyl radical, [CH3] + [O]C(=O)CC=CC(=O)CCl | 89.0 |
| C-H | COC(=O)[CH]C=CC(=O)CCl + hydrogen atom, [H] | 81.3 |
| C-C | COC(=O)CC=C[C]=O + [CH2]Cl | 79.3 |
| C-Cl | [CH2]C(=O)C=CCC(=O)OC + chlorine atom, [Cl] | 75.7 |
| C-C | CO[C]=O + [CH2]C=CC(=O)CCl | 75.0 |

**Cc1ccc(-c2ccnc(CN)n2)cc1**

| bond | radicals formed | bond dissociation enthalpy (kcal/mol) |
| --- | --- | --- |
| C-C | Cc1cc[c]cc1 + NCc1n[c]ccn1 | 114.6 |
| C-H | Cc1ccc(-c2[c]cnc(CN)n2)cc1 + hydrogen atom, [H] | 113.1 |
| C-H | Cc1[c]cc(-c2ccnc(CN)n2)cc1 + hydrogen atom, [H] | 112.6 |
| C-H | Cc1c[c]c(-c2ccnc(CN)n2)cc1 + hydrogen atom, [H] | 111.7 |
| C-H | Cc1ccc(-c2c[c]nc(CN)n2)cc1 + hydrogen atom, [H] | 106.5 |
| C-C | methyl radical, [CH3] + NCc1nccc(-c2cc[c]cc2)n1 | 103.7 |
| N-H | Cc1ccc(-c2ccnc(C[NH])n2)cc1 + hydrogen atom, [H] | 99.8 |
| C-C | Cc1ccc(-c2ccn[c]n2)cc1 + [CH2]N | 94.4 |
| C-H | [CH2]c1ccc(-c2ccnc(CN)n2)cc1 + hydrogen atom, [H] | 88.6 |
| C-N | [CH2]c1nccc(-c2ccc(C)cc2)n1 + amino radical, [NH2] | 76.4 |
| C-H | Cc1ccc(-c2ccnc([CH]N)n2)cc1 + hydrogen atom, [H] | 76.4 |

**OCc1ccncc1S**

| bond | radicals formed | bond dissociation enthalpy (kcal/mol) |
| --- | --- | --- |
| C-H | OCc1[c]cncc1S + hydrogen atom, [H] | 112.8 |
| C-H | OCc1ccn[c]c1S + hydrogen atom, [H] | 107.9 |
| C-H | OCc1c[c]ncc1S + hydrogen atom, [H] | 107.9 |
| O-H | [O]Cc1ccncc1S + hydrogen atom, [H] | 106.5 |
| C-C | [CH2]O + Sc1[c]ccnc1 | 100.4 |
| C-S | OCc1[c]cncc1 + sulfanyl radical, [SH] | 89.0 |
| C-H | O[CH]c1ccncc1S + hydrogen atom, [H] | 83.3 |
| C-O | hydroxyl radical, [OH] + [CH2]c1ccncc1S | 82.2 |
| S-H | OCc1ccncc1[S] + hydrogen atom, [H] | 80.6 |

**CS(=O)(=O)c1nsnc1NCc1c(F)cc(C=NO)cc1NO**

| bond | radicals formed | bond dissociation enthalpy (kcal/mol) |
| --- | --- | --- |
| C-F | CS(=O)(=O)c1nsnc1NCc1[c]cc(C=NO)cc1NO + fluorine atom, [F] | 126.9 |
| C-H | CS(=O)(=O)c1nsnc1NCc1c(F)[c]c(C=NO)cc1NO + hydrogen atom, [H] | 117.4 |
| C-H | CS(=O)(=O)c1nsnc1NCc1c(NO)[c]c(C=NO)cc1F + hydrogen atom, [H] | 115.3 |
| C-N | CS(=O)(=O)c1[c]nsn1 + [NH]Cc1c(F)cc(C=NO)cc1NO | 113.5 |
| C-C | CS(=O)(=O)c1nsnc1NCc1c(F)c[c]cc1NO + [CH]=NO | 112.5 |
| C-H | [CH2]S(=O)(=O)c1nsnc1NCc1c(F)cc(C=NO)cc1NO + hydrogen atom, [H] | 104.9 |
| C-C | [CH2]Nc1nsnc1S(C)(=O)=O + ON=Cc1cc(F)[c]c(NO)c1 | 101.3 |
| N-H | CS(=O)(=O)c1nsnc1[N]Cc1c(F)cc(C=NO)cc1NO + hydrogen atom, [H] | 100.4 |
| C-N | CS(=O)(=O)c1nsnc1NCc1[c]cc(C=NO)cc1F + [NH]O | 88.1 |
| O-H | CS(=O)(=O)c1nsnc1NCc1c(F)cc(C=N[O])cc1NO + hydrogen atom, [H] | 83.5 |
| C-S | C[S](=O)=O + ON=Cc1cc(F)c(CNc2[c]nsn2)c(NO)c1 | 81.4 |
| C-H | CS(=O)(=O)c1nsnc1N[CH]c1c(F)cc(C=NO)cc1NO + hydrogen atom, [H] | 80.7 |
| N-H | CS(=O)(=O)c1nsnc1NCc1c(F)cc(C=NO)cc1[N]O + hydrogen atom, [H] | 76.9 |
| C-S | methyl radical, [CH3] + O=[S](=O)c1nsnc1NCc1c(F)cc(C=NO)cc1NO | 74.4 |
| O-H | CS(=O)(=O)c1nsnc1NCc1c(F)cc(C=NO)cc1N[O] + hydrogen atom, [H] | 73.5 |
| C-N | CS(=O)(=O)c1nsnc1[NH] + [CH2]c1c(F)cc(C=NO)cc1NO | 72.7 |
| N-O | CS(=O)(=O)c1nsnc1NCc1c(F)cc(C=[N])cc1NO + hydroxyl radical, [OH] | 63.1 |
| N-O | CS(=O)(=O)c1nsnc1NCc1c([NH])cc(C=NO)cc1F + hydroxyl radical, [OH] | 53.5 |

**CSc1ncccc1Cc1ccccc1**

| bond | radicals formed | bond dissociation enthalpy (kcal/mol) |
| --- | --- | --- |
| C-H | CSc1nc[c]cc1Cc1ccccc1 + hydrogen atom, [H] | 113.7 |
| C-H | CSc1ncccc1Cc1cc[c]cc1 + hydrogen atom, [H] | 112.9 |
| C-H | CSc1ncccc1Cc1[c]cccc1 + hydrogen atom, [H] | 112.8 |
| C-H | CSc1ncccc1Cc1c[c]ccc1 + hydrogen atom, [H] | 112.6 |
| C-H | CSc1ncc[c]c1Cc1ccccc1 + hydrogen atom, [H] | 112.6 |
| C-H | CSc1n[c]ccc1Cc1ccccc1 + hydrogen atom, [H] | 108.0 |
| C-H | [CH2]Sc1ncccc1Cc1ccccc1 + hydrogen atom, [H] | 94.9 |
| C-C | CSc1[c]cccn1 + benzyl radical, [CH2]c1ccccc1 | 92.9 |
| C-C | [CH2]c1cccnc1SC + phenyl radical, [c]1ccccc1 | 91.1 |
| C-S | C[S] + [c]1ncccc1Cc1ccccc1 | 85.1 |
| C-H | CSc1ncccc1[CH]c1ccccc1 + hydrogen atom, [H] | 83.7 |
| C-S | methyl radical, [CH3] + [S]c1ncccc1Cc1ccccc1 | 74.6 |

**OCC=CB(O)O**

| bond | radicals formed | bond dissociation enthalpy (kcal/mol) |
| --- | --- | --- |
| B-O | O[B]C=CCO + hydroxyl radical, [OH] | 149.1 |
| C-B | [CH]=CCO + O[B]O | 117.0 |
| O-H | [O]B(O)C=CCO + hydrogen atom, [H] | 116.3 |
| O-H | [O]CC=CB(O)O + hydrogen atom, [H] | 106.5 |
| C-H | OCC=[C]B(O)O + hydrogen atom, [H] | 105.0 |
| C-H | OC[C]=CB(O)O + hydrogen atom, [H] | 104.9 |
| C-C | [CH2]O + [CH]=CB(O)O | 96.2 |
| C-H | O[CH]C=CB(O)O + hydrogen atom, [H] | 78.6 |
| C-O | hydroxyl radical, [OH] + [CH2]C=CB(O)O | 78.5 |

**CC(=O)OC1C=CC=CC1=O**

| bond | radicals formed | bond dissociation enthalpy (kcal/mol) |
| --- | --- | --- |
| C-H | CC(=O)OC1C=CC=[C]C1=O + hydrogen atom, [H] | 113.7 |
| C-H | CC(=O)OC1C=[C]C=CC1=O + hydrogen atom, [H] | 112.9 |
| C-H | CC(=O)OC1[C]=CC=CC1=O + hydrogen atom, [H] | 112.0 |
| C-H | CC(=O)OC1C=C[C]=CC1=O + hydrogen atom, [H] | 110.5 |
| C-O | acetyl radical, C[C]=O + [O]C1C=CC=CC1=O | 101.0 |
| C-H | [CH2]C(=O)OC1C=CC=CC1=O + hydrogen atom, [H] | 98.9 |
| C-C | methyl radical, [CH3] + O=[C]OC1C=CC=CC1=O | 95.9 |
| C-H | CC(=O)O[C]1C=CC=CC1=O + hydrogen atom, [H] | 67.0 |
| C-O | CC([O])=O + O=C1[CH]C=CC=C1 | 55.0 |